Deprotonation enthalpies (computed, gas phase, 298.15 K, ±0.6 kcal/mol)

CCc1cccc(CCC(C)=O)c1

{"ion_formed": "CCc1cccc(C[CH-]C(C)=O)c1", "atom": "C", "deprotonation_enthalpy_kcal_per_mol": 361.0}
{"ion_formed": "[CH2-]C(=O)CCc1cccc(CC)c1", "atom": "C", "deprotonation_enthalpy_kcal_per_mol": 362.2}

CCc1cccc(CCC(N)=O)c1

{"ion_formed": "CCc1cccc(CCC([NH-])=O)c1", "atom": "N", "deprotonation_enthalpy_kcal_per_mol": 357.5}
{"ion_formed": "CCc1cccc(C[CH-]C(N)=O)c1", "atom": "C", "deprotonation_enthalpy_kcal_per_mol": 369.9}